## Conformers (computed, isolated molecules, atoms numbered as in the SMILES, hydrogens last, ±0.4 kJ/mol)

### C[Si](C)(C)CNC(=O)CCC#N

conformer: shape | ΔE (kJ/mol)
- 1: C1-Si2-C5-N6 -66°; Si2-C5-N6-C7 92°; C5-N6-C7-O8 4°; N6-C7-C9-C10 119°; C7-C9-C10-C11 -67° | 0.0
- 2: C1-Si2-C5-N6 175°; Si2-C5-N6-C7 102°; C5-N6-C7-O8 3°; N6-C7-C9-C10 129°; C7-C9-C10-C11 -69° | 0.9
- 3: C1-Si2-C5-N6 62°; Si2-C5-N6-C7 97°; C5-N6-C7-O8 0°; N6-C7-C9-C10 153°; C7-C9-C10-C11 176° | 4.8
- 4: C1-Si2-C5-N6 -58°; Si2-C5-N6-C7 95°; C5-N6-C7-O8 2°; N6-C7-C9-C10 -179°; C7-C9-C10-C11 -180° | 4.9

### C[Si](C)(C)CNC(=O)CCc1ccccc1

- 1: C1-Si2-C5-N6 -159°; Si2-C5-N6-C7 -86°; C5-N6-C7-O8 -2°; N6-C7-C9-C10 -131°; C7-C9-C10-C11 64° | 0.0
- 2: C1-Si2-C5-N6 59°; Si2-C5-N6-C7 107°; C5-N6-C7-O8 0°; N6-C7-C9-C10 141°; C7-C9-C10-C11 -66° | 2.4
- 3: C1-Si2-C5-N6 176°; Si2-C5-N6-C7 108°; C5-N6-C7-O8 -1°; N6-C7-C9-C10 141°; C7-C9-C10-C11 -68° | 2.5
- 4: C1-Si2-C5-N6 -179°; Si2-C5-N6-C7 171°; C5-N6-C7-O8 8°; N6-C7-C9-C10 110°; C7-C9-C10-C11 -60° | 4.0
- 5: C1-Si2-C5-N6 -66°; Si2-C5-N6-C7 95°; C5-N6-C7-O8 5°; N6-C7-C9-C10 24°; C7-C9-C10-C11 59° | 7.6

### C[Si](C)(C)CNC(=O)CS

- 1: C1-Si2-C5-N6 -58°; Si2-C5-N6-C7 95°; C5-N6-C7-O8 3°; N6-C7-C9-S10 -11°; C7-C9-S10-H25 -72° | 0.0
- 2: C1-Si2-C5-N6 59°; Si2-C5-N6-C7 97°; C5-N6-C7-O8 3°; N6-C7-C9-S10 20°; C7-C9-S10-H25 72° | 0.1
- 3: C1-Si2-C5-N6 58°; Si2-C5-N6-C7 -93°; C5-N6-C7-O8 -7°; N6-C7-C9-S10 -106°; C7-C9-S10-H25 -53° | 4.0
- 4: C1-Si2-C5-N6 179°; Si2-C5-N6-C7 100°; C5-N6-C7-O8 -5°; N6-C7-C9-S10 -81°; C7-C9-S10-H25 -56° | 8.4